Calculated proton affinities (gas phase, 298.15 K, machine-learned potential, ±0.5 kcal/mol)

CCCOc1cccc([N+](=O)[O-])c1Cl:

ion formed,atom,proton affinity (kcal/mol)
CCC[OH+]c1cccc([N+](=O)[O-])c1Cl,O,185.7

CCCOc1nnn[nH]1:

ion formed,atom,proton affinity (kcal/mol)
CCCOc1n[nH+]n[nH]1,N,209.7
CCCOc1[nH]nn[nH+]1,N,209.6
CCCOc1nn[nH+][nH]1,N,196.6
CCC[OH+]c1nnn[nH]1,O,164.1

CCCOc1nnno1:

ion formed,atom,proton affinity (kcal/mol)
CCCOc1[nH+]nno1,N,199.6
CCCOc1n[nH+]no1,N,189.1
CCCOc1nn[nH+]o1,N,181.2